**Bonds broken and formed (calculated, gas phase, 298.15 K, bond dissociation enthalpies in kcal/mol, machine-learned potential, ±0.5 kcal/mol)**

C=C=CN(C)C + hydrogen sulfide (S) -> C=C=CS + dimethylamine (CNC)
Broken: C-N in C=C=CN(C)C 71.2, S-H in hydrogen sulfide (S) 90.9
Formed: C-S in C=C=CS 63.9, N-H in dimethylamine (CNC) 93.8
ΔH = 162.1 - 157.7 = 4.4 kcal/mol

N#CCC#CCCCl + chloromethane (CCl) -> methane (C) + N#CC(Cl)C#CCCCl
Broken: H-C in N#CCC#CCCCl 83.4, C-Cl in chloromethane (CCl) 83.6
Formed: H-C in methane (C) 104.7, C-Cl in N#CC(Cl)C#CCCCl 58.7
ΔH = 167.0 - 163.4 = 3.6 kcal/mol